**Tautomers, calculated (isolated molecules, 298.15 K, from a machine-learned potential, ±0.02 eV)**

| tautomer A | tautomer B | ΔH (A to B) (eV) | ΔG (A to B) (eV) |
| --- | --- | --- | --- |
| CC(=O)CC(CC(C)=O)=C1CC1 | CC(=O)C=C(CC(C)=O)C1CC1 | -0.456 | -0.430 |
| C=C(O)C=C(CC(=C)O)C1CC1 | CC(=O)C=C(CC(C)=O)C1CC1 | -1.027 | -1.092 |
| C=C(O)CC(=CC(C)=O)C1CC1 | CC(=O)C=C(CC(C)=O)C1CC1 | -0.417 | -0.456 |
| C=C(O)C=C(CC(C)=O)C1CC1 | CC(=O)C=C(CC(C)=O)C1CC1 | -0.480 | -0.534 |
| COC1C=NSC1=NN | COc1cnsc1NN | -0.290 | -0.294 |
| COc1c[nH]sc1=NN | COc1cnsc1NN | -0.430 | -0.443 |
| COC(O)=CSCCO | COC(=O)CSCCO | -0.893 | -0.906 |
| [O-][N+](O)=C1CNC2CCC2C1 | O=[N+]([O-])C1CNC2CCC2C1 | -0.502 | -0.490 |